## Proton affinities (computed, isolated molecules, 298.15 K, ±3 kJ/mol)

### CN(C)N1C=CC=CC1

ion formed           atom  proton affinity (kJ/mol)
C[NH+](C)N1C=CC=CC1  N     922.9
CN(C)[NH+]1C=CC=CC1  N     917.9

### O=CC(CC(Cl)(C=NO)n1ccnn1)c1ccnnn1

ion formed                             atom  proton affinity (kJ/mol)
O=CC(CC(Cl)(C=NO)n1ccnn1)c1ccnn[nH+]1  N     918.0
O=CC(CC(Cl)(C=NO)n1cc[nH+]n1)c1ccnnn1  N     914.2
O=CC(CC(Cl)(C=NO)n1ccnn1)c1ccn[nH+]n1  N     911.4
O=CC(CC(Cl)(C=NO)n1ccnn1)c1cc[nH+]nn1  N     901.4
O=CC(CC(Cl)(C=NO)n1ccn[nH+]1)c1ccnnn1  N     885.4
O=CC(CC(Cl)(C=[NH+]O)n1ccnn1)c1ccnnn1  N     832.1

### C=CCOC(=O)c1cccc(-c2ccccc2)c1

ion formed                         atom  proton affinity (kJ/mol)
C=CCOC(=[OH+])c1cccc(-c2ccccc2)c1  O     866.9
C=CC[OH+]C(=O)c1cccc(-c2ccccc2)c1  O     781.2